**Conformers, computed (gas phase, atoms numbered as in the SMILES, hydrogens last, ±0.1 kcal/mol)**

C=Cn1nnnc1CP(C)C:

{"conformer": "1", "shape": "C1-C2-N3-N4 9°; N6-C7-C8-P9 105°; C7-C8-P9-C10 -69°", "delta_e_kcal_per_mol": 0.00}
{"conformer": "2", "shape": "C1-C2-N3-N4 0°; N6-C7-C8-P9 -83°; C7-C8-P9-C10 -43°", "delta_e_kcal_per_mol": 0.01}
{"conformer": "3", "shape": "C1-C2-N3-N4 152°; N6-C7-C8-P9 -91°; C7-C8-P9-C10 170°", "delta_e_kcal_per_mol": 0.61}
{"conformer": "4", "shape": "C1-C2-N3-N4 164°; N6-C7-C8-P9 -82°; C7-C8-P9-C10 72°", "delta_e_kcal_per_mol": 1.17}
{"conformer": "5", "shape": "C1-C2-N3-N4 3°; N6-C7-C8-P9 -84°; C7-C8-P9-C10 -78°", "delta_e_kcal_per_mol": 2.18}

OC[C@H](O)[C@@H](O)COc1ccccc1:

{"conformer": "1", "shape": "H15-O1-C2-C3 -54°; O1-C2-C3-O4 62°; C2-C3-O4-H19 -162°; C2-C3-C5-O6 171°; C3-C5-O6-H21 79°; hydrogen bond O4-H···O6 2.17 Å", "delta_e_kcal_per_mol": 0.00}
{"conformer": "2", "shape": "H15-O1-C2-C3 -54°; O1-C2-C3-O4 62°; C2-C3-O4-H19 -165°; C2-C3-C5-O6 174°; C3-C5-O6-H21 176°; hydrogen bond O4-H···O6 2.16 Å", "delta_e_kcal_per_mol": 0.29}
{"conformer": "3", "shape": "H15-O1-C2-C3 -55°; O1-C2-C3-O4 56°; C2-C3-O4-H19 -159°; C2-C3-C5-O6 63°; C3-C5-O6-H21 -37°; hydrogen bond O6-H···O1 1.97 Å", "delta_e_kcal_per_mol": 0.30}
{"conformer": "4", "shape": "H15-O1-C2-C3 -55°; O1-C2-C3-O4 56°; C2-C3-O4-H19 -161°; C2-C3-C5-O6 61°; C3-C5-O6-H21 -34°; hydrogen bond O6-H···O1 1.93 Å", "delta_e_kcal_per_mol": 0.57}

C#C[C@H](CC(C)=O)C(=O)NCS:

{"conformer": "1", "shape": "C2-C3-C4-C5 -68°; C3-C4-C5-C6 172°; C2-C3-C8-O9 169°; C3-C8-N10-C11 169°; C8-N10-C11-S12 -98°", "delta_e_kcal_per_mol": 0.00}
{"conformer": "2", "shape": "C2-C3-C4-C5 162°; C3-C4-C5-C6 141°; C2-C3-C8-O9 151°; C3-C8-N10-C11 -172°; C8-N10-C11-S12 76°", "delta_e_kcal_per_mol": 0.20}
{"conformer": "3", "shape": "C2-C3-C4-C5 73°; C3-C4-C5-C6 -167°; C2-C3-C8-O9 167°; C3-C8-N10-C11 177°; C8-N10-C11-S12 -76°", "delta_e_kcal_per_mol": 0.38}
{"conformer": "4", "shape": "C2-C3-C4-C5 163°; C3-C4-C5-C6 165°; C2-C3-C8-O9 36°; C3-C8-N10-C11 -165°; C8-N10-C11-S12 69°; hydrogen bond N10-H···O7 2.11 Å", "delta_e_kcal_per_mol": 0.70}

C#C[C@H](N)CC(C)(C)C:

{"conformer": "1", "shape": "C2-C3-N4-H12 53°; C2-C3-C5-C6 -173°; C3-C5-C6-C7 44°", "delta_e_kcal_per_mol": 0.00}
{"conformer": "2", "shape": "C2-C3-N4-H12 -63°; C2-C3-C5-C6 -77°; C3-C5-C6-C7 -178°", "delta_e_kcal_per_mol": 0.14}
{"conformer": "3", "shape": "C2-C3-N4-H12 52°; C2-C3-C5-C6 -78°; C3-C5-C6-C7 61°", "delta_e_kcal_per_mol": 1.27}
{"conformer": "4", "shape": "C2-C3-N4-H12 49°; C2-C3-C5-C6 -155°; C3-C5-C6-C7 69°", "delta_e_kcal_per_mol": 1.71}
{"conformer": "5", "shape": "C2-C3-N4-H12 -59°; C2-C3-C5-C6 -77°; C3-C5-C6-C7 62°", "delta_e_kcal_per_mol": 1.73}

N#CC#Cn1nnc2nc(F)cc(C(=O)c3noc4c3SCC4)c21:

{"conformer": "1", "shape": "C12-C13-C14-O15 -41°; C13-C14-C16-N17 -18°", "delta_e_kcal_per_mol": 0.00}
{"conformer": "2", "shape": "C12-C13-C14-O15 146°; C13-C14-C16-N17 -7°", "delta_e_kcal_per_mol": 2.84}
{"conformer": "3", "shape": "C12-C13-C14-O15 -144°; C13-C14-C16-N17 0°", "delta_e_kcal_per_mol": 2.91}
{"conformer": "4", "shape": "C12-C13-C14-O15 43°; C13-C14-C16-N17 -156°", "delta_e_kcal_per_mol": 5.55}

OCOCOCB(O)O:

{"conformer": "1", "shape": "H10-O1-C2-O3 -69°; O1-C2-O3-C4 -88°; C2-O3-C4-O5 64°; O3-C4-O5-C6 76°; C4-O5-C6-B7 -146°; hydrogen bond O9-H···O1 1.97 Å", "delta_e_kcal_per_mol": 0.00}
{"conformer": "2", "shape": "H10-O1-C2-O3 -68°; O1-C2-O3-C4 82°; C2-O3-C4-O5 -67°; O3-C4-O5-C6 -66°; C4-O5-C6-B7 -172°; hydrogen bond O1-H···O5 2.28 Å; hydrogen bond O9-H···O5 2.18 Å", "delta_e_kcal_per_mol": 2.32}
{"conformer": "3", "shape": "H10-O1-C2-O3 -68°; O1-C2-O3-C4 -167°; C2-O3-C4-O5 -69°; O3-C4-O5-C6 -67°; C4-O5-C6-B7 -177°; hydrogen bond O9-H···O5 2.16 Å", "delta_e_kcal_per_mol": 5.26}

18
OCOCOCB(O)O conformer 1, 0.00 kcal/mol
O 0.366 1.895 0.728
C -0.621 1.459 1.633
O -0.619 0.074 1.828
C -1.425 -0.631 0.905
O -0.979 -0.528 -0.401
C 0.174 -1.331 -0.692
B 1.092 -0.576 -1.737
O 1.859 -1.327 -2.576
O 1.162 0.774 -1.780
H 1.224 1.773 1.141
H -1.571 1.789 1.214
H -0.457 1.905 2.612
H -2.436 -0.221 0.915
H -1.420 -1.664 1.257
H 0.756 -1.493 0.222
H -0.148 -2.311 -1.051
H 2.417 -0.775 -3.129
H 0.626 1.187 -1.088

18
OCOCOCB(O)O conformer 2, 2.32 kcal/mol
O -0.811 0.068 2.195
C -1.160 1.352 1.776
O -0.317 1.860 0.767
C -0.651 1.408 -0.509
O -0.438 0.031 -0.684
C 0.947 -0.336 -0.624
B 1.077 -1.864 -1.031
O 2.254 -2.541 -0.966
O -0.004 -2.544 -1.475
H -0.983 -0.529 1.463
H -1.038 2.003 2.635
H -2.195 1.381 1.416
H -0.030 1.978 -1.201
H -1.712 1.565 -0.712
H 1.517 0.294 -1.317
H 1.337 -0.139 0.379
H 2.978 -2.022 -0.619
H -0.771 -1.966 -1.491

18
OCOCOCB(O)O conformer 3, 5.26 kcal/mol
O -1.457 3.025 -1.163
C -0.872 1.780 -1.311
O 0.323 1.737 -0.550
C 1.130 0.646 -0.867
O 0.582 -0.583 -0.475
C 0.494 -0.736 0.942
B -0.074 -2.185 1.251
O -0.299 -2.630 2.517
O -0.349 -3.034 0.236
H -1.770 3.107 -0.260
H -1.537 0.974 -0.990
H -0.635 1.663 -2.371
H 2.078 0.821 -0.357
H 1.276 0.569 -1.946
H 1.489 -0.603 1.387
H -0.144 0.047 1.366
H -0.092 -1.986 3.192
H -0.145 -2.612 -0.603